# Computed conformers (gas phase, atoms numbered as in the SMILES, hydrogens last, machine-learned potential, ±0.1 kcal/mol)

## CSc1nsnc1[C@H](S)B(O)O

conformer: shape | ΔE (kcal/mol)
- 1: C1-S2-C3-N4 99°; N6-C7-C8-S9 85°; C7-C8-S9-H17 -67°; C7-C8-B10-O11 31°; C8-B10-O11-H18 -6°; hydrogen bond O11-H···N6 2.02 Å | 0.00
- 2: C1-S2-C3-N4 -15°; N6-C7-C8-S9 -122°; C7-C8-S9-H17 78°; C7-C8-B10-O11 -33°; C8-B10-O11-H18 4° | 0.36
- 3: C1-S2-C3-N4 0°; N6-C7-C8-S9 21°; C7-C8-S9-H17 -50°; C7-C8-B10-O11 -144°; C8-B10-O11-H18 -175° | 2.34
- 4: C1-S2-C3-N4 77°; N6-C7-C8-S9 -118°; C7-C8-S9-H17 64°; C7-C8-B10-O11 -110°; C8-B10-O11-H18 0° | 4.22
- 5: C1-S2-C3-N4 -89°; N6-C7-C8-S9 26°; C7-C8-S9-H17 -47°; C7-C8-B10-O11 -148°; C8-B10-O11-H18 -176° | 6.28

## CSc1nsnc1/C=N/[C@H]1C[C@]([N+](=O)[O-])(C(F)(F)F)[C@H](S)CN1

- 1: C1-S2-C3-N4 -1°; N6-C7-C8-N9 -179°; C8-N9-C10-C11 112°; C11-C12-N13-O14 113°; C11-C12-C16-F17 31°; N9 on C10 equatorial; N13 on C12 equatorial; C16 on C12 axial; S21 on C20 equatorial | 0.00
- 2: C1-S2-C3-N4 1°; N6-C7-C8-N9 178°; C8-N9-C10-C11 -111°; C11-C12-N13-O14 68°; C11-C12-C16-F17 49°; N9 on C10 equatorial; N13 on C12 equatorial; C16 on C12 axial; S21 on C20 equatorial | 1.33
- 3: C1-S2-C3-N4 1°; N6-C7-C8-N9 -2°; C8-N9-C10-C11 109°; C11-C12-N13-O14 -37°; C11-C12-C16-F17 65°; N9 on C10 axial; N13 on C12 axial; C16 on C12 equatorial; S21 on C20 axial | 3.99
- 4: C1-S2-C3-N4 1°; N6-C7-C8-N9 2°; C8-N9-C10-C11 113°; C11-C12-N13-O14 -63°; C11-C12-C16-F17 -88°; N9 on C10 equatorial; N13 on C12 equatorial; C16 on C12 axial; S21 on C20 equatorial | 4.16
- 5: C1-S2-C3-N4 2°; N6-C7-C8-N9 5°; C8-N9-C10-C11 115°; C11-C12-N13-O14 105°; C11-C12-C16-F17 31°; N9 on C10 equatorial; N13 on C12 equatorial; C16 on C12 axial; S21 on C20 equatorial | 4.19

## CSc1nsnc1/C=N/[C@H]1C[C@@]([N+](=O)[O-])(C(F)(F)F)[C@H](S)CN1

- 1: C1-S2-C3-N4 2°; N6-C7-C8-N9 176°; C8-N9-C10-C11 -114°; C11-C12-N13-O14 57°; C11-C12-C16-F17 -156°; N9 on C10 equatorial; N13 on C12 axial; C16 on C12 equatorial; S21 on C20 equatorial | 0.00
- 2: C1-S2-C3-N4 0°; N6-C7-C8-N9 180°; C8-N9-C10-C11 115°; C11-C12-N13-O14 108°; C11-C12-C16-F17 67°; N9 on C10 equatorial; N13 on C12 axial; C16 on C12 equatorial; S21 on C20 equatorial | 0.14
- 3: C1-S2-C3-N4 0°; N6-C7-C8-N9 -1°; C8-N9-C10-C11 116°; C11-C12-N13-O14 -73°; C11-C12-C16-F17 68°; N9 on C10 equatorial; N13 on C12 axial; C16 on C12 equatorial; S21 on C20 equatorial | 4.10
- 4: C1-S2-C3-N4 1°; N6-C7-C8-N9 7°; C8-N9-C10-C11 121°; C11-C12-N13-O14 106°; C11-C12-C16-F17 68°; N9 on C10 equatorial; N13 on C12 axial; C16 on C12 equatorial; S21 on C20 equatorial | 4.11
- 5: C1-S2-C3-N4 0°; N6-C7-C8-N9 -2°; C8-N9-C10-C11 -111°; C11-C12-N13-O14 -64°; C11-C12-C16-F17 65°; N9 on C10 equatorial; N13 on C12 axial; C16 on C12 equatorial; S21 on C20 equatorial | 4.85

## CSc1nsnc1/C=N/[C@H]1C[C@@]([N+](=O)[O-])(C(F)(F)F)[C@@H](S)CN1

- 1: C1-S2-C3-N4 0°; N6-C7-C8-N9 178°; C8-N9-C10-C11 -112°; C11-C12-N13-O14 13°; C11-C12-C16-F17 164°; N9 on C10 equatorial; N13 on C12 axial; C16 on C12 equatorial; S21 on C20 axial | 0.00
- 2: C1-S2-C3-N4 0°; N6-C7-C8-N9 -179°; C8-N9-C10-C11 112°; C11-C12-N13-O14 22°; C11-C12-C16-F17 167° | 1.66
- 3: C1-S2-C3-N4 0°; N6-C7-C8-N9 3°; C8-N9-C10-C11 118°; C11-C12-N13-O14 -166°; C11-C12-C16-F17 165°; N9 on C10 equatorial; N13 on C12 axial; C16 on C12 equatorial; S21 on C20 axial | 3.86
- 4: C1-S2-C3-N4 1°; N6-C7-C8-N9 2°; C8-N9-C10-C11 115°; C11-C12-N13-O14 -164°; C11-C12-C16-F17 169°; N9 on C10 equatorial; N13 on C12 axial; C16 on C12 equatorial; S21 on C20 axial | 4.65
- 5: C1-S2-C3-N4 0°; N6-C7-C8-N9 0°; C8-N9-C10-C11 110°; C11-C12-N13-O14 -161°; C11-C12-C16-F17 49° | 6.27